Reaction enthalpies from bond strengths (calculated, gas phase, 298.15 K, bond dissociation enthalpies in kJ/mol, ±2 kJ/mol)

C#CCC(=O)OCOC(C)=O + S → C#CCC(=O)OCS + CC(=O)O
Broken: C-O in C#CCC(=O)OCOC(C)=O 375.7, S-H in S 380.5
Formed: C-S in C#CCC(=O)OCS 312.7, O-H in CC(=O)O 457.3
ΔH = 756.2 - 770.0 = -13.8 kJ/mol

C#CCC(=O)OCc1ccccc1 + Cl → Clc1ccccc1 + C#CCC(=O)OC
Broken: C-C in C#CCC(=O)OCc1ccccc1 427.5, Cl-H in Cl 431.1
Formed: C-Cl in Clc1ccccc1 405.4, C-H in C#CCC(=O)OC 417.0
ΔH = 858.6 - 822.4 = 36.2 kJ/mol

C#CCCC(=O)OCC=C + OO → C#CCCC(=O)OO + C=CCO
Broken: O-C in C#CCCC(=O)OCC=C 312.8, O-O in OO 209.5
Formed: O-O in C#CCCC(=O)OO 193.2, C-O in C=CCO 331.2
ΔH = 522.3 - 524.4 = -2.1 kJ/mol

C#CCOC(=O)CC(N)=O + O → C#CO + COC(=O)CC(N)=O
Broken: C-C in C#CCOC(=O)CC(N)=O 507.6, O-H in O 496.4
Formed: C-O in C#CO 512.3, C-H in COC(=O)CC(N)=O 418.5
ΔH = 1004.0 - 930.8 = 73.2 kJ/mol